# Acidities of COC(=O)ON=Cn1nnc([N+](=O)[O-])c1B(O)OC(C)=O, calculated (isolated molecules, 298.15 K, ±3 kJ/mol)

ion formed	atom	deprotonation enthalpy (kJ/mol)
COC(=O)ON=Cn1nnc([N+](=O)[O-])c1B([O-])OC(C)=O	O	1367.9
[CH2-]C(=O)OB(O)c1c([N+](=O)[O-])nnn1C=NOC(=O)OC	C	1429.8